**Geometry, calculated (isolated molecules, Å, at the energy minimum)**

CC[C@@H]1CCC[C@H](NC(C)=O)CC[C@H]1Oc1nnno1, C13H22N4O3:

Rotational constants (GHz): 0.473, 0.170, 0.132

42
CC[C@@H]1CCC[C@H](NC(C)=O)CC[C@H]1Oc1nnno1 C13H22N4O3
H -1.5340 0.7400 0.3251
N -3.2174 -1.8438 -3.9228
H -0.6817 -3.1513 5.6170
O -0.3813 -0.6480 4.7192
H -1.2315 -2.0365 0.7528
H 1.7318 0.8147 -3.0650
C -1.3123 -0.1511 -0.2631
H 0.3757 -2.7019 2.4668
O -1.6655 0.7798 -2.4578
C 1.1683 1.3622 1.0345
C 1.7299 2.9709 -2.9638
N 0.0531 -1.8292 2.8447
H -0.9120 -0.0891 2.3841
H 0.2508 1.5738 -3.6149
H -0.1922 -0.6138 -2.0456
C 1.0275 1.6246 -2.8521
N -3.8612 -0.9040 -4.4292
C -0.0715 -1.7033 4.1919
H 2.3754 1.6354 -0.7206
H 1.0277 3.7848 -2.7834
H 0.3978 -3.8247 4.3792
H 0.2958 -1.5963 0.0315
C -0.6249 0.2621 -1.5570
C -2.3580 -0.1209 -3.0901
H 1.0331 -2.7689 5.6560
N -2.2438 -1.4221 -3.0562
H -2.2721 -0.5809 -0.5446
C -0.5593 -1.1953 0.5825
H 2.1483 3.1062 -3.9597
O -3.3131 0.3137 -3.8892
C 0.1883 -2.9533 4.9961
C 1.1690 0.1446 1.9562
H 2.0094 -0.5062 1.6938
H 2.5461 3.0705 -2.2494
H 1.9143 2.0618 1.4112
H -0.1258 2.2843 -1.1623
H 0.2136 1.8862 1.1171
H 1.7895 0.0135 -0.5563
C 1.4934 1.0602 -0.4422
C 0.4044 1.3774 -1.4739
C -0.1097 -0.6909 1.9523
H 1.3240 0.4648 2.9869

C1CC[C@@H]2CCCNC[C@@H](/N=N/c3nnns3)[C@H]2CC1, C13H22N6S:

Rotational constants (GHz): 0.472, 0.177, 0.150

42
C1CC[C@@H]2CCCNC[C@@H](/N=N/c3nnns3)[C@H]2CC1 C13H22N6S
S -0.2041 1.8421 4.6385
H 3.3113 -2.6846 -0.8113
H 0.7662 1.5379 -1.8782
C 0.4588 0.5895 -2.3266
N -0.0566 2.5536 1.9507
C 2.4546 -2.1521 -0.3948
N -0.4660 1.3846 1.8063
H 1.8837 -4.0628 0.3997
N 0.2489 3.0764 5.6780
C 1.3905 -3.1529 0.0535
C -2.0713 1.2116 -2.2308
H -1.2111 -1.8238 0.2145
C -0.6267 1.0057 0.3993
H -0.8685 -1.1420 1.7951
H -1.8841 2.2199 -1.8418
C 1.9952 -1.1301 -1.4354
H 1.2124 -2.2973 1.9968
C 0.2325 -0.2506 0.1729
C 0.5703 -0.5640 -1.3096
N -2.4078 0.2959 -1.1369
C -2.1274 0.8283 0.1823
N 0.5081 4.0574 3.6883
H -0.2613 1.8350 -0.2055
H -2.6024 1.8057 0.3550
H 1.1809 -0.0239 0.6762
H -3.3844 0.0487 -1.1841
H 0.7605 -3.4456 -0.7916
H 2.8304 -1.6378 0.4933
C -0.4056 -1.4657 0.8603
H -0.7470 1.4393 -3.8767
C 0.5358 -2.6170 1.1982
H -0.1344 -1.3337 -1.6326
C -0.8794 0.7378 -3.0483
H 2.0711 -1.5796 -2.4291
H -2.9292 1.2960 -2.9000
H -0.0656 -3.4286 1.6137
N 0.5822 4.1364 5.0395
C 0.0964 2.8770 3.3167
H -1.1375 -0.2279 -3.4910
H -2.5173 0.1378 0.9297
H 1.2009 0.3936 -3.1041
H 2.6970 -0.2899 -1.4302

CC(=O)OCNC(=O)[C@@H](N)C(C)C, C8H16N2O3:

Rotational constants (GHz): 1.401, 0.396, 0.381

29
CC(=O)OCNC(=O)[C@@H](N)C(C)C C8H16N2O3
H -1.7422 -1.4580 -3.6393
H -2.8289 -0.0799 -3.4731
H -1.2162 -2.6352 -0.8711
N 1.4631 -0.6267 0.3370
O 1.2671 -0.6107 3.2220
C -0.1614 -0.9767 -1.4449
H 0.6003 1.2755 4.8291
H -0.5212 0.5689 -2.8384
H 1.8036 2.3689 4.0895
H 0.9526 -1.3776 0.7733
H 3.1052 -0.7114 1.5776
C -2.1915 -0.7703 -2.9218
C -1.7653 0.9634 -1.1546
O 1.5398 0.7199 -1.4899
C 1.4410 0.5647 3.0143
H -2.3876 1.6844 -1.6831
C -1.1293 -0.0088 -2.1417
H 0.2762 -1.6218 -2.2116
H -2.8345 -1.3474 -2.2550
H 3.1372 0.5494 0.2932
H 0.1983 2.2390 3.3897
C 0.9824 1.6822 3.8999
H -1.4441 -1.3610 0.1109
H -2.4130 0.4476 -0.4418
C 1.0244 -0.1960 -0.8742
H -1.0089 1.5188 -0.6003
C 2.5297 0.0165 1.0145
N -0.7490 -1.8542 -0.4347
O 2.0721 1.0363 1.9245

Cn1cnc(NC(=O)Nc2ccccc2)n1, C10H11N5O:

Rotational constants (GHz): 1.488, 0.240, 0.207

27
Cn1cnc(NC(=O)Nc2ccccc2)n1 C10H11N5O
C 2.0067 -2.9999 -1.9990
C 1.4652 -1.9213 -1.3175
H 3.0619 -3.0055 -2.2332
H -0.4143 4.6519 3.5243
C -0.8834 1.6996 1.0779
H 1.6162 -4.9084 -2.9098
H 1.8962 3.1579 1.2268
N -1.2731 2.7866 1.7289
C 1.1975 -4.0663 -2.3782
H 0.3398 -0.0470 -0.0967
H 0.9298 5.1438 2.4705
C -0.7143 -2.9572 -1.3809
C -1.6200 -0.5002 0.0956
C -0.1548 -4.0328 -2.0642
N 0.4372 1.6570 0.7665
O -2.5887 -1.2169 -0.0650
H 2.0956 -1.0918 -1.0228
H -2.7375 0.8734 1.0533
N -1.7880 0.7152 0.7632
N -0.3506 -0.7563 -0.3139
N -0.1108 3.4814 1.8354
H -1.7632 -2.9367 -1.1408
C 0.8814 2.8024 1.2648
C -0.0874 4.7644 2.4945
H -0.7950 -4.8549 -2.3525
H -0.7495 5.4527 1.9769
C 0.1030 -1.8911 -1.0040

CC(=O)NCC(=O)/C=C\Cl, C6H8ClNO2:

Rotational constants (GHz): 1.853, 0.590, 0.450

18
CC(=O)NCC(=O)/C=C\Cl C6H8ClNO2
O -1.9066 0.6278 1.6874
H -3.9829 0.5245 -0.0863
H 0.4193 1.2073 0.3911
N -0.9787 -0.2498 -0.1653
C -2.0411 0.0496 0.6218
O 0.9258 -0.8571 -1.8526
H 0.6322 -0.3324 1.1732
H -1.0806 -0.7150 -1.0510
H -3.3238 -0.9455 -0.8278
C -3.3891 -0.3694 0.0923
C 3.4651 0.5907 0.2411
H -3.8937 -0.9574 0.8545
C 2.7662 -0.0096 -0.7271
C 0.3474 0.1297 0.2248
Cl 2.8541 1.2441 1.7031
C 1.3192 -0.2853 -0.8517
H 4.5344 0.7076 0.1524
H 3.3327 -0.3600 -1.5800